## Isomers (computed, gas phase, 298.15 K)

### C11H15N3O5 (±0.04 eV)

isomer,enthalpy above the lowest of these (eV)
COC(=O)COc1cc(O)c(NN)c(C)c1C(N)=O,0.000
COC(=O)[C@@H]1[C@H](O)CC[C@]1(OC)C(=O)n1cnnc1,0.366

### C9H9F3N4O3 (±0.013 eV)

isomer,enthalpy above the lowest of these (eV)
O=[N+]([O-])CN(C/C=N/O)c1ccncc1C(F)(F)F,0.000
O=[N+]([O-])CN(C/C=N\O)c1ccncc1C(F)(F)F,0.021

### C4H3F4NO2 (±0.009 eV)

isomer,enthalpy above the lowest of these (eV)
O=C(CF)O/N=C/C(F)(F)F,0.000
O=C(CF)O/N=C\C(F)(F)F,0.099

### C17H19N3O2S (±0.014 eV)

isomer,enthalpy above the lowest of these (eV)
O=C(O[C@@H]1Sc2[nH]nnc2[C@H]2CCCCC[C@@H]12)c1ccccc1,0.000
O=C(O[C@@H]1Sc2[nH]nnc2[C@H]2CCCCC[C@H]12)c1ccccc1,0.005
O=C(O[C@@H]1Sc2[nH]nnc2[C@@H]2CCCCC[C@H]12)c1ccccc1,0.098
O=C(O[C@@H]1Sc2[nH]nnc2[C@@H]2CCCCC[C@@H]12)c1ccccc1,0.152

### C13H19BO2 (±0.011 eV)

isomer,enthalpy above the lowest of these (eV)
Cc1ccc([C@H]2CC[C@H](B(O)O)CC2)cc1,0.000
Cc1ccc([C@H]2CC[C@@H](B(O)O)CC2)cc1,0.013

### C11H18O3 (±0.03 eV)

isomer,enthalpy above the lowest of these (eV)
CC(C)(C)[C@@H]1CC[C@@H](CC(=O)O)C1=O,0.000
CC(=O)O[C@@H]1CC[C@@H](C(C)(C)C)C1=O,0.451
COC(=O)[C@@H]1CCC(=O)[C@@H](C(C)C)C1,0.498
CC(C)(C)COCOCc1ccco1,2.238

### C9H10BNO4 (±0.011 eV)

isomer,enthalpy above the lowest of these (eV)
O=C(/C=C/B(O)O)OCc1ccncc1,0.000
O=C(/C=C\B(O)O)OCc1ccncc1,0.072

### C8H11F3O2 (±0.01 eV)

isomer,enthalpy above the lowest of these (eV)
CC(C)[C@@H]1C[C@H](C(F)(F)F)C(=O)O1,0.000
CC(C)[C@@H]1C[C@@H](C(F)(F)F)C(=O)O1,0.006